Computed weakest bonds of unstable molecules (gas phase, 298.15 K, ±2 kJ/mol)

molecule: weakest bond; bond dissociation enthalpy (kJ/mol)
O=[N+]([O-])OCC1CC1: N-O; 173.0
CC(=O)OOCS(C)(=O)=O: O-O; 161.7
NC(=O)c1cccnc1OO: O-O; 121.5